Reaction thermochemistry (calculated, gas phase, 298.15 K, ±3 kJ/mol)

| reaction | type | reaction enthalpy (kJ/mol) |
| --- | --- | --- |
| CC (ethane) + CC(C)C1CCCCC1N = CC(C)(C)C1CCCCC1N + C (methane) | reverse of the exchange of groups with methane | -6 |
| C=CC(CC=NO)CC1CCC1 + O (water) = C=CC(CC=O)CC1CCC1 + NO (hydroxylamine) | reverse of the oxime formation | 53 |
| O=[N+]([O-])c1cc(Cl)c(F)o1 + Cl (hydrogen chloride) = O=[N+]([O-])c1ccc(F)o1 + ClCl (chlorine) | reverse of the chlorination of the aromatic ring | 95 |